# Geometry, computed (gas phase, Å, at the energy minimum)

24
C7H13F2OP
C 0.657 -1.932 1.247
H 1.750 0.979 -1.224
H -2.051 1.080 -0.306
H -1.680 2.479 -2.941
C 0.124 -0.916 0.265
H -1.071 2.521 -0.615
F 1.267 -2.532 3.420
H -1.326 -2.596 0.507
C -0.819 -1.806 1.037
H 1.160 -2.793 0.831
C -1.688 1.387 -2.867
H 0.688 -0.670 3.011
H 1.827 2.417 -0.183
C 1.724 1.332 -0.195
C 1.233 -1.489 2.545
H -2.701 1.061 -2.610
H -1.391 -1.347 1.833
F 2.527 -1.086 2.376
C -1.057 1.423 -0.622
H -1.405 0.960 -3.825
H 0.271 -1.174 -0.776
O -0.753 0.937 -1.912
P 0.161 0.863 0.639
H 2.554 0.903 0.364
SMILES: COC[P@](C)[C@@H]1C[C@@H]1C(F)F